**Calculated electron affinities of radicals (isolated molecules, 298.15 K, ±0.03 eV)**

| radical | anion | electron affinity (eV) |
| --- | --- | --- |
| [CH2]C(=O)NCC=Cc1cccc(CN)c1 | [CH2-]C(=O)NCC=Cc1cccc(CN)c1 | 1.852 |
| CC(=O)[N]CC=Cc1cccc(CN)c1 | CC(=O)[N-]CC=Cc1cccc(CN)c1 | 3.097 |
| CC(=O)NCC=Cc1cccc(C[NH])c1 | CC(=O)NCC=Cc1cccc(C[NH-])c1 | 1.197 |
| [CH2]C(=O)c1ccc(C#N)nn1 | [CH2-]C(=O)c1ccc(C#N)nn1 | 2.718 |
| COC(=O)[CH]Cc1cccc(F)c1 | COC(=O)[CH-]Cc1cccc(F)c1 | 1.909 |
| [C]#Cc1cc(CN)cc(C(F)(F)F)n1 | [C-]#Cc1cc(CN)cc(C(F)(F)F)n1 | 3.735 |
| C#Cc1cc(C[NH])cc(C(F)(F)F)n1 | C#Cc1cc(C[NH-])cc(C(F)(F)F)n1 | 1.663 |
| [CH2]C(=O)c1ccc2ccc(O)nc2c1 | [CH2-]C(=O)c1ccc2ccc(O)nc2c1 | 2.220 |
| CC(=O)c1ccc2ccc([O])nc2c1 | CC(=O)c1ccc2ccc([O-])nc2c1 | 3.233 |
| [O]Cc1nc(F)co1 | [O-]Cc1nc(F)co1 | 2.446 |
| CC#CCC(=N[O])OC(C)=O | CC#CCC(=N[O-])OC(C)=O | 2.010 |
| [CH2]C(=O)OC(CC#CC)=NO | [CH2-]C(=O)OC(CC#CC)=NO | 2.320 |